**Isomers, calculated (isolated molecules, 298.15 K)**

C10H16N2O3S (±0.3 kcal/mol):

isomer: relative enthalpy (kcal/mol)
CC(=O)N[C@H]1C[C@@H](S(C)(=O)=O)CC[C@H]1C#N: 0.0
CC(=O)N[C@H]1C[C@@H](S(C)(=O)=O)CC[C@@H]1C#N: 1.4
CC(=O)N[C@H]1C[C@H](S(C)(=O)=O)CC[C@H]1C#N: 2.0

C14H12BrNO (±0.7 kcal/mol):

O=C(NCBr)c1cccc(-c2ccccc2)c1: 0.0
O=C(CBr)Nc1cccc(-c2ccccc2)c1: 0.3
N#Cc1ccc(CC[C@H](Br)c2ccco2)cc1: 29.8

C10H19FN2OS (±0.2 kcal/mol):

CC(C)N1[C@H](C)CCS[C@]1(F)C(=O)CN: 0.0
CC(C)N1[C@H](C)CCS[C@@]1(F)C(=O)CN: 0.5

C4H4FNO (±0.17 kcal/mol):

N#CCO/C=C\F: 0.0
N#CCO/C=C/F: 0.5

C6H15BN2O3S (±0.2 kcal/mol):

CO[C@H]1CSC[C@@H](NNB(O)O)C1: 0.0
CO[C@H]1CSC[C@H](NNB(O)O)C1: 2.7

C8H13NS (±0.2 kcal/mol):

C#C[C@H]1CCC[C@H](SC)N1: 0.0
C#C[C@H]1CCC[C@@H](SC)N1: 0.9

C9H15NO2 (±0.5 kcal/mol):

NC(=O)[C@H]1CCC=C[C@@H]1CCO: 0.0
NC(=O)[C@H]1C=CCC[C@H]1CCO: 0.3
NC[C@H]1CCC=C[C@H]1CC(=O)O: 0.6
CN(C)[C@H]1C=CCC[C@@H]1C(=O)O: 9.3
COC(=O)[C@H]1CCC=C[C@@H]1CN: 9.5
CN(C)[C@H]1CCC=C[C@@H]1C(=O)O: 9.7
COC[C@H]1CCC=C[C@H]1C(N)=O: 11.8
CC(C)[C@H]1CCC=C[C@@H]1[N+](=O)[O-]: 69.1

C4H8O3S2 (±0.19 kcal/mol):

CS(=O)(=O)/C=C/OCS: 0.0
CS(=O)(=O)/C=C\OCS: 3.6